Heats of reaction, computed (isolated molecules, 298.15 K, ±3 kJ/mol):

reaction	reaction enthalpy (kJ/mol)	ΔG (kJ/mol)
CC(CC=O)Oc1ccccc1 + NO (hydroxylamine) ⇌ CC(CC=NO)Oc1ccccc1 + O (water)	-56	-48
COC(=O)CNC(=O)OCCl + C (methane) ⇌ CNC(=O)OCCl + COC(C)=O (methyl acetate)	20	6
O=[N+]([O-])CC=NCBr + 3 [H][H] (hydrogen) ⇌ NCC=NCBr + 2 O (water)	-449	-436
C#CCC(C)S + ClCl (chlorine) ⇌ C#CCC(S)CCl + Cl (hydrogen chloride)	-118	-115
O=C(O)CCC(=NO)c1ccncc1 + ClCl (chlorine) ⇌ O=C(O)C(Cl)CC(=NO)c1ccncc1 + Cl (hydrogen chloride)	-104	-101
Brc1ccc2ccc(Br)nc2c1 + Cl (hydrogen chloride) ⇌ Clc1ccc2ccc(Br)nc2c1 + Br (hydrogen bromide)	4	4
Sc1cnc(Cc2ccccc2)cn1 + ClCl (chlorine) ⇌ Sc1cnc(C(Cl)c2ccccc2)cn1 + Cl (hydrogen chloride)	-113	-110
COC=S + ClCl (chlorine) ⇌ S=COCCl + Cl (hydrogen chloride)	-112	-110